## Calculated reaction enthalpies from bond strengths (gas phase, 298.15 K, bond dissociation enthalpies in kJ/mol, ±2 kJ/mol)

CC(=O)C1CCCC(N(C)C)C1 + OO (hydrogen peroxide) -> CC(=O)C1CC(N(C)C)CCC1O + O (water)
Broken: C-H in CC(=O)C1CCCC(N(C)C)C1 414.8, O-O in OO (hydrogen peroxide) 209.5
Formed: C-O in CC(=O)C1CC(N(C)C)CCC1O 403.7, H-O in O (water) 496.4
ΔH = 624.3 - 900.1 = -275.8 kJ/mol

COc1cccc(C(=O)OCBr)c1 + N (ammonia) -> COc1cccc(C(N)=O)c1 + OCBr
Broken: C-O in COc1cccc(C(=O)OCBr)c1 404.9, N-H in N (ammonia) 448.6
Formed: C-N in COc1cccc(C(N)=O)c1 410.6, O-H in OCBr 439.5
ΔH = 853.5 - 850.1 = 3.4 kJ/mol